# Conformers of CC(=O)CCOC(=N)CCN, calculated (gas phase, atoms numbered as in the SMILES, hydrogens last, ±0.004 eV)

conformer: shape | energy above the lowest (eV)
1: C1-C2-C4-C5 -165°; C2-C4-C5-O6 66°; C4-C5-O6-C7 -173°; C5-O6-C7-N8 -6°; O6-C7-C9-C10 -85° | 0.000
2: C1-C2-C4-C5 125°; C2-C4-C5-O6 -63°; C4-C5-O6-C7 -82°; C5-O6-C7-N8 0°; O6-C7-C9-C10 -77° | 0.032
3: C1-C2-C4-C5 177°; C2-C4-C5-O6 180°; C4-C5-O6-C7 177°; C5-O6-C7-N8 0°; O6-C7-C9-C10 -84° | 0.052
4: C1-C2-C4-C5 178°; C2-C4-C5-O6 180°; C4-C5-O6-C7 -179°; C5-O6-C7-N8 -2°; O6-C7-C9-C10 157°; hydrogen bond N8-H···N11 2.21 Å | 0.060
5: C1-C2-C4-C5 -163°; C2-C4-C5-O6 68°; C4-C5-O6-C7 -174°; C5-O6-C7-N8 -6°; O6-C7-C9-C10 -75° | 0.067